Distorted molecules, calculated positions (Å) and forces (eV/Å, ±0.009). Atoms in the order of the SMILES, hydrogens last

**NC(=O)CC1CC1**

Energy above the relaxed shape: 5.671 eV

N1: at (2.448, -0.291, 0.632); force (14.983, -11.749, 0.121)
C2: at (1.602, 0.491, 0.508); force (-11.201, 14.878, -1.039)
O3: at (1.733, 1.849, 0.328); force (0.277, -5.781, 0.363)
C4: at (0.160, 0.102, 0.754); force (0.923, -5.509, 3.911)
C5: at (-0.785, 0.384, -0.242); force (-2.906, 7.182, -0.259)
C6: at (-1.095, -0.286, -1.513); force (1.033, -2.877, 4.188)
C7: at (-2.101, -0.309, -0.286); force (0.400, 11.389, -7.717)
H8: at (2.382, -1.413, 0.722); force (-0.413, 3.873, -0.233)
H9: at (3.538, 0.020, 0.379); force (-3.896, -0.786, 1.066)
H10: at (0.014, -1.152, 0.856); force (1.062, 2.445, -0.219)
H11: at (-0.180, 0.333, 1.850); force (0.725, 0.325, -2.150)
H12: at (-0.877, 1.780, -0.192); force (0.088, -4.203, -0.663)
H13: at (-0.481, -1.189, -1.571); force (-0.443, 0.122, -0.643)
H14: at (-1.218, 0.310, -2.309); force (-0.729, 1.621, -2.779)
H15: at (-2.276, -1.080, 0.146); force (-1.828, -9.360, 5.166)
H16: at (-3.024, 0.380, -0.534); force (1.923, -1.574, 0.887)

**S=C(CCc1ccccc1)c1ccc(Cl)cc1**

Energy above the relaxed shape: 1.040 eV

S1: at (1.267, 0.980, -3.048); force (-0.032, 0.006, 0.013)
C2: at (0.742, 1.246, -1.522); force (0.046, 0.009, 0.065)
C3: at (1.758, 1.570, -0.447); force (0.003, -0.029, -0.018)
C4: at (2.609, 0.348, -0.049); force (-0.002, 0.012, -0.008)
C5: at (1.794, -0.736, 0.597); force (-0.006, -0.006, 0.036)
C6: at (1.548, -0.713, 1.971); force (0.000, 0.009, -0.024)
C7: at (0.713, -1.656, 2.562); force (0.014, 0.016, 0.001)
C8: at (0.114, -2.640, 1.783); force (-0.002, -0.001, -0.007)
C9: at (0.365, -2.682, 0.416); force (0.017, 0.021, -0.006)
C10: at (1.202, -1.738, -0.171); force (-0.020, -0.020, 0.007)
C11: at (-0.686, 1.157, -1.159); force (0.198, -0.101, 0.989)
C12: at (-1.090, 0.955, 0.167); force (1.449, 0.174, -0.632)
C13: at (-2.434, 0.830, 0.495); force (5.940, -0.857, 7.516)
C14: at (-3.273, 0.920, -0.386); force (-9.264, 1.099, -10.407)
Cl15: at (-5.063, 0.791, -0.105); force (1.194, 0.012, 0.312)
C16: at (-3.018, 1.148, -1.830); force (1.501, -0.271, 2.192)
C17: at (-1.676, 1.249, -2.148); force (-1.085, 0.010, -0.495)
H18: at (1.276, 1.987, 0.436); force (-0.002, 0.008, 0.000)
H19: at (2.424, 2.330, -0.856); force (-0.004, -0.007, 0.013)
H20: at (3.386, 0.687, 0.637); force (0.002, 0.002, 0.001)
H21: at (3.098, -0.029, -0.948); force (0.006, -0.003, -0.005)
H22: at (2.010, 0.054, 2.582); force (0.005, -0.007, -0.003)
H23: at (0.535, -1.624, 3.628); force (-0.003, -0.002, 0.014)
H24: at (-0.537, -3.372, 2.239); force (-0.001, -0.003, 0.004)
H25: at (-0.091, -3.448, -0.194); force (-0.005, -0.011, -0.009)
H26: at (1.390, -1.771, -1.236); force (-0.005, -0.001, 0.003)
H27: at (-0.360, 0.852, 0.955); force (0.029, 0.005, -0.025)
H28: at (-2.738, 0.652, 1.516); force (0.185, -0.004, 0.117)
H29: at (-3.776, 1.232, -2.594); force (-0.188, -0.063, 0.382)
H30: at (-1.372, 1.406, -3.173); force (0.031, 0.007, -0.021)

**N#CC1=CCC[C@H]1[C@@H]1CO1**

Energy above the relaxed shape: 0.370 eV

N1: at (-3.287, -0.641, -1.079); force (0.006, 0.003, -0.001)
C2: at (-2.326, -0.178, -0.625); force (-0.024, -0.013, 0.002)
C3: at (-1.118, 0.374, -0.107); force (0.014, -0.021, -0.047)
C4: at (-0.993, 0.982, 1.079); force (-0.008, 0.020, 0.054)
C5: at (0.418, 1.433, 1.316); force (-0.086, 0.018, -0.047)
C6: at (1.052, 1.325, -0.082); force (-5.917, 1.613, -0.209)
C7: at (0.204, 0.279, -0.838); force (-0.121, 0.046, 0.006)
C8: at (0.839, -1.090, -0.752); force (0.022, 0.006, 0.007)
C9: at (0.142, -2.306, -0.340); force (0.003, 0.014, 0.021)
O10: at (1.015, -1.617, 0.565); force (-0.016, -0.016, -0.014)
H11: at (-1.800, 1.112, 1.785); force (0.001, -0.002, -0.005)
H12: at (0.900, 0.765, 2.032); force (0.013, -0.005, 0.000)
H13: at (0.466, 2.443, 1.719); force (-0.004, 0.005, 0.012)
H14: at (0.972, 2.285, -0.589); force (-0.101, 0.024, -0.005)
H15: at (1.977, 1.080, -0.050); force (6.203, -1.682, 0.235)
H16: at (0.096, 0.530, -1.894); force (-0.005, -0.005, 0.002)
H17: at (1.716, -1.207, -1.380); force (0.002, -0.009, -0.006)
H18: at (0.509, -3.265, -0.682); force (0.001, 0.006, -0.002)
H19: at (-0.907, -2.265, -0.078); force (0.015, -0.003, -0.002)